# Conformers (calculated, isolated molecules, atoms numbered as in the SMILES, hydrogens last, ±0.1 kcal/mol)

## CC(C)(C)COC(=O)[C@@H]1[C@H]([N+](=O)[O-])[C@@]1(/C=N\O)Sc1ncsn1

conformer  shape                                                                                         ΔE (kcal/mol)
1          C1-C2-C5-O6 -62°; C2-C5-O6-C7 -169°; C5-O6-C7-O8 -7°; O6-C7-C9-C10 -69°; C9-C10-N11-O12 -30°  0.00
2          C1-C2-C5-O6 -65°; C2-C5-O6-C7 -180°; C5-O6-C7-O8 3°; O6-C7-C9-C10 105°; C9-C10-N11-O12 152°   0.33
3          C1-C2-C5-O6 58°; C2-C5-O6-C7 174°; C5-O6-C7-O8 -4°; O6-C7-C9-C10 26°; C9-C10-N11-O12 81°      0.33
4          C1-C2-C5-O6 58°; C2-C5-O6-C7 170°; C5-O6-C7-O8 5°; O6-C7-C9-C10 102°; C9-C10-N11-O12 -27°     0.34
5          C1-C2-C5-O6 179°; C2-C5-O6-C7 -169°; C5-O6-C7-O8 -7°; O6-C7-C9-C10 -68°; C9-C10-N11-O12 150°  1.03

## CC(C)(C)COC(=O)c1ccc(NO)o1

conformer  shape                                                                                         ΔE (kcal/mol)
1          C1-C2-C5-O6 61°; C2-C5-O6-C7 179°; C5-O6-C7-O8 0°; O6-C7-C9-C10 -1°; C11-C12-N13-O14 -23°     0.00
2          C1-C2-C5-O6 62°; C2-C5-O6-C7 -104°; C5-O6-C7-O8 -2°; O6-C7-C9-C10 -1°; C11-C12-N13-O14 -23°   0.18
3          C1-C2-C5-O6 62°; C2-C5-O6-C7 -107°; C5-O6-C7-O8 -3°; O6-C7-C9-C10 178°; C11-C12-N13-O14 -23°  0.25
4          C1-C2-C5-O6 -63°; C2-C5-O6-C7 105°; C5-O6-C7-O8 0°; O6-C7-C9-C10 180°; C11-C12-N13-O14 23°    0.27

## CC(C)(C)COC(=O)c1cnon1

conformer  shape                                                                    ΔE (kcal/mol)
1          C1-C2-C5-O6 -180°; C2-C5-O6-C7 180°; C5-O6-C7-O8 0°; O6-C7-C9-C10 -180°  0.00
2          C1-C2-C5-O6 59°; C2-C5-O6-C7 106°; C5-O6-C7-O8 2°; O6-C7-C9-C10 -178°    0.50
3          C1-C2-C5-O6 -61°; C2-C5-O6-C7 -180°; C5-O6-C7-O8 0°; O6-C7-C9-C10 0°     1.44
4          C1-C2-C5-O6 60°; C2-C5-O6-C7 103°; C5-O6-C7-O8 1°; O6-C7-C9-C10 -2°      1.64